## Isomers (calculated, gas phase, 298.15 K, ±0.008 eV)

### C7H9N

isomer,ΔH relative to the lowest isomer listed (eV)
C#CC/C=N\CC=C,0.134
C#CC/C=N/CC=C,0.000

### C8H17NS

isomer,ΔH relative to the lowest isomer listed (eV)
CS[C@H]1CCC[C@H](C)CN1,0.000
CS[C@H]1CCC[C@@H](C)CN1,0.026